**Proton affinity by substituent (calculated, isolated molecules, 298.15 K, machine-learned potential, ±2 kJ/mol)**

substituent: molecule; product; proton affinity (kJ/mol)
cyano: N#CN1CCC([N+](=O)[O-])C1; N#C[NH+]1CCC([N+](=O)[O-])C1; 796
fluoro: O=[N+]([O-])C1CCN(F)C1; O=[N+]([O-])C1CC[NH+](F)C1; 839
trifluoromethyl: O=[N+]([O-])C1CCN(C(F)(F)F)C1; O=[N+]([O-])C1CC[NH+](C(F)(F)F)C1; 844
chloro: O=[N+]([O-])C1CCN(Cl)C1; O=[N+]([O-])C1CC[NH+](Cl)C1; 865
bromo: O=[N+]([O-])C1CCN(Br)C1; O=[N+]([O-])C1CC[NH+](Br)C1; 878
hydroxy: O=[N+]([O-])C1CCN(O)C1; O=[N+]([O-])C1CC[NH+](O)C1; 880
acetoxy: CC(=O)ON1CCC([N+](=O)[O-])C1; CC(=O)O[NH+]1CCC([N+](=O)[O-])C1; 905
methylthio: CSN1CCC([N+](=O)[O-])C1; CS[NH+]1CCC([N+](=O)[O-])C1; 906
vinyl: C=CN1CCC([N+](=O)[O-])C1; C=C[NH+]1CCC([N+](=O)[O-])C1; 909
amino: NN1CCC([N+](=O)[O-])C1; N[NH+]1CCC([N+](=O)[O-])C1; 916
H: O=[N+]([O-])C1CCNC1; O=[N+]([O-])C1CC[NH2+]C1; 918
acetamido: CC(=O)NN1CCC([N+](=O)[O-])C1; CC(=O)N[NH+]1CCC([N+](=O)[O-])C1; 919
phenyl: O=[N+]([O-])C1CCN(c2ccccc2)C1; O=[N+]([O-])C1CC[NH+](c2ccccc2)C1; 926
methyl: CN1CCC([N+](=O)[O-])C1; C[NH+]1CCC([N+](=O)[O-])C1; 937
dimethylamino: CN(C)N1CCC([N+](=O)[O-])C1; CN(C)[NH+]1CCC([N+](=O)[O-])C1; 939
cyclopropyl: O=[N+]([O-])C1CCN(C2CC2)C1; O=[N+]([O-])C1CC[NH+](C2CC2)C1; 940
aminomethyl: NCN1CCC([N+](=O)[O-])C1; NC[NH+]1CCC([N+](=O)[O-])C1; 954
benzyl: O=[N+]([O-])C1CCN(Cc2ccccc2)C1; O=[N+]([O-])C1CC[NH+](Cc2ccccc2)C1; 955
isopropyl: CC(C)N1CCC([N+](=O)[O-])C1; CC(C)[NH+]1CCC([N+](=O)[O-])C1; 956
tert-butyl: CC(C)(C)N1CCC([N+](=O)[O-])C1; CC(C)(C)[NH+]1CCC([N+](=O)[O-])C1; 965